# Conformers, calculated (gas phase, atoms numbered as in the SMILES, hydrogens last, ±0.1 kcal/mol)

## N#Cc1ccc(C[C@](O)(C#N)C(=O)O)cc1

| conformer | shape | relative energy (kcal/mol) |
| --- | --- | --- |
| 1 | C5-C6-C7-C8 -103°; C6-C7-C8-O9 -67°; C7-C8-O9-H21 130°; C7-C8-C12-O13 -123°; C8-C12-O14-H22 179°; hydrogen bond O9-H···O13 2.03 Å | 0.00 |
| 2 | C5-C6-C7-C8 94°; C6-C7-C8-O9 59°; C7-C8-O9-H21 134°; C7-C8-C12-O13 -124°; C8-C12-O14-H22 178°; hydrogen bond O9-H···O13 2.05 Å | 0.77 |
| 3 | C5-C6-C7-C8 -81°; C6-C7-C8-O9 -177°; C7-C8-O9-H21 97°; C7-C8-C12-O13 -90°; C8-C12-O14-H22 -177°; hydrogen bond O9-H···O13 2.10 Å | 1.98 |
| 4 | C5-C6-C7-C8 -99°; C6-C7-C8-O9 -62°; C7-C8-O9-H21 164°; C7-C8-C12-O13 38°; C8-C12-O14-H22 -178° | 2.19 |

## N#Cc1ccc(C[C@](O)(F)C#N)cc1

| conformer | shape | relative energy (kcal/mol) |
| --- | --- | --- |
| 1 | C5-C6-C7-C8 -94°; C6-C7-C8-O9 -65°; C7-C8-O9-H19 173° | 0.00 |
| 2 | C5-C6-C7-C8 -84°; C6-C7-C8-O9 178°; C7-C8-O9-H19 175° | 0.10 |
| 3 | C5-C6-C7-C8 -90°; C6-C7-C8-O9 59°; C7-C8-O9-H19 175° | 0.66 |
| 4 | C5-C6-C7-C8 -95°; C6-C7-C8-O9 54°; C7-C8-O9-H19 -47° | 0.92 |
| 5 | C5-C6-C7-C8 -86°; C6-C7-C8-O9 -57°; C7-C8-O9-H19 48° | 2.95 |

## C#C[C@](N)(O)CC(C)(C)C

| conformer | shape | relative energy (kcal/mol) |
| --- | --- | --- |
| 1 | C2-C3-N4-H12 -55°; C2-C3-O5-H14 41°; C2-C3-C6-C7 -73°; C3-C6-C7-C8 167° | 0.00 |
| 2 | C2-C3-N4-H12 -50°; C2-C3-O5-H14 50°; C2-C3-C6-C7 74°; C3-C6-C7-C8 -165° | 0.02 |
| 3 | C2-C3-N4-H12 161°; C2-C3-O5-H14 72°; C2-C3-C6-C7 74°; C3-C6-C7-C8 76° | 0.18 |
| 4 | C2-C3-N4-H12 -50°; C2-C3-O5-H14 47°; C2-C3-C6-C7 -171°; C3-C6-C7-C8 -46° | 1.52 |
| 5 | C2-C3-N4-H12 -62°; C2-C3-O5-H14 -168°; C2-C3-C6-C7 -72°; C3-C6-C7-C8 -74° | 1.99 |

## C#C[C@](N)(O)CC1CCC1

| conformer | shape | relative energy (kcal/mol) |
| --- | --- | --- |
| 1 | C2-C3-N4-H12 -171°; C2-C3-O5-H14 45°; C2-C3-C6-C7 -63°; C3-C6-C7-C8 180° | 0.00 |
| 2 | C2-C3-N4-H12 -173°; C2-C3-O5-H14 47°; C2-C3-C6-C7 -61°; C3-C6-C7-C8 177° | 0.04 |
| 3 | C2-C3-N4-H12 -60°; C2-C3-O5-H14 -52°; C2-C3-C6-C7 -60°; C3-C6-C7-C8 178° | 0.20 |
| 4 | C2-C3-N4-H12 -173°; C2-C3-O5-H14 -52°; C2-C3-C6-C7 -176°; C3-C6-C7-C8 -70° | 0.89 |
| 5 | C2-C3-N4-H12 -59°; C2-C3-O5-H14 -51°; C2-C3-C6-C7 -177°; C3-C6-C7-C8 -173° | 1.73 |

## C#C[C@](N)(O)C[C@H]1CO1

| conformer | shape | relative energy (kcal/mol) |
| --- | --- | --- |
| 1 | C2-C3-N4-H11 -37°; C2-C3-O5-H13 153°; C2-C3-C6-C7 -56°; C3-C6-C7-C8 -141°; hydrogen bond N4-H···O9 2.15 Å | 0.00 |
| 2 | C2-C3-N4-H11 -53°; C2-C3-O5-H13 -91°; C2-C3-C6-C7 70°; C3-C6-C7-C8 -26°; hydrogen bond O5-H···O9 1.86 Å | 0.45 |
| 3 | C2-C3-N4-H11 -169°; C2-C3-O5-H13 -160°; C2-C3-C6-C7 -171°; C3-C6-C7-C8 -126°; hydrogen bond O5-H···O9 2.00 Å | 0.71 |
| 4 | C2-C3-N4-H11 -58°; C2-C3-O5-H13 -50°; C2-C3-C6-C7 -60°; C3-C6-C7-C8 96° | 1.65 |
| 5 | C2-C3-N4-H11 -59°; C2-C3-O5-H13 -55°; C2-C3-C6-C7 60°; C3-C6-C7-C8 91° | 1.93 |

## C#C[C@](N)(O)CCCO

| conformer | shape | relative energy (kcal/mol) |
| --- | --- | --- |
| 1 | C2-C3-N4-H11 -177°; C2-C3-O5-H13 -58°; C2-C3-C6-C7 47°; C3-C6-C7-C8 64°; C6-C7-C8-O9 -69°; hydrogen bond O5-H···O9 1.81 Å | 0.00 |
| 2 | C2-C3-N4-H11 -175°; C2-C3-O5-H13 -62°; C2-C3-C6-C7 54°; C3-C6-C7-C8 73°; C6-C7-C8-O9 -78°; hydrogen bond O5-H···O9 1.81 Å | 1.08 |
| 3 | C2-C3-N4-H11 169°; C2-C3-O5-H13 65°; C2-C3-C6-C7 -165°; C3-C6-C7-C8 -64°; C6-C7-C8-O9 74°; hydrogen bond O9-H···O5 1.91 Å | 1.16 |
| 4 | C2-C3-N4-H11 -55°; C2-C3-O5-H13 45°; C2-C3-C6-C7 46°; C3-C6-C7-C8 56°; C6-C7-C8-O9 52°; hydrogen bond O9-H···O5 2.07 Å | 1.24 |
| 5 | C2-C3-N4-H11 -68°; C2-C3-O5-H13 -61°; C2-C3-C6-C7 53°; C3-C6-C7-C8 72°; C6-C7-C8-O9 -77°; hydrogen bond O5-H···O9 1.81 Å | 2.53 |